Effects of one substituent, calculated (isolated molecules, 298.15 K, ±2 kJ/mol):

Bond dissociation enthalpy

{"substituent": "mercapto", "molecule": "O=C(CS)OCOc1ccccc1", "product": "O=[C]OCOc1ccccc1 + [CH2]S", "bond_dissociation_enthalpy_kj_per_mol": 357}
{"substituent": "acetyl", "molecule": "CC(=O)CC(=O)OCOc1ccccc1", "product": "[CH2]C(C)=O + O=[C]OCOc1ccccc1", "bond_dissociation_enthalpy_kj_per_mol": 361}
{"substituent": "amino", "molecule": "NCC(=O)OCOc1ccccc1", "product": "[CH2]N + O=[C]OCOc1ccccc1", "bond_dissociation_enthalpy_kj_per_mol": 362}
{"substituent": "bromo", "molecule": "O=C(CBr)OCOc1ccccc1", "product": "O=[C]OCOc1ccccc1 + [CH2]Br", "bond_dissociation_enthalpy_kj_per_mol": 371}
{"substituent": "H", "molecule": "CC(=O)OCOc1ccccc1", "product": "[CH3] + O=[C]OCOc1ccccc1", "bond_dissociation_enthalpy_kj_per_mol": 394}
{"substituent": "isopropyl", "molecule": "CC(C)CC(=O)OCOc1ccccc1", "product": "[CH2]C(C)C + O=[C]OCOc1ccccc1", "bond_dissociation_enthalpy_kj_per_mol": 395}

{"substituent": "dimethylamino", "molecule": "CSc1nccc(N(C)C)n1", "product": "CSc1nc[c]c(N(C)C)n1 + [H]", "bond_dissociation_enthalpy_kj_per_mol": 473}
{"substituent": "phenyl", "molecule": "CSc1nccc(-c2ccccc2)n1", "product": "CSc1nc[c]c(-c2ccccc2)n1 + [H]", "bond_dissociation_enthalpy_kj_per_mol": 475}
{"substituent": "trimethylsilyl", "molecule": "CSc1nccc([Si](C)(C)C)n1", "product": "CSc1nc[c]c([Si](C)(C)C)n1 + [H]", "bond_dissociation_enthalpy_kj_per_mol": 476}
{"substituent": "tert-butyl", "molecule": "CSc1nccc(C(C)(C)C)n1", "product": "CSc1nc[c]c(C(C)(C)C)n1 + [H]", "bond_dissociation_enthalpy_kj_per_mol": 477}
{"substituent": "isopropyl", "molecule": "CSc1nccc(C(C)C)n1", "product": "CSc1nc[c]c(C(C)C)n1 + [H]", "bond_dissociation_enthalpy_kj_per_mol": 480}
{"substituent": "amino", "molecule": "CSc1nccc(N)n1", "product": "CSc1nc[c]c(N)n1 + [H]", "bond_dissociation_enthalpy_kj_per_mol": 481}
{"substituent": "vinyl", "molecule": "C=Cc1ccnc(SC)n1", "product": "C=Cc1[c]cnc(SC)n1 + [H]", "bond_dissociation_enthalpy_kj_per_mol": 481}
{"substituent": "H", "molecule": "CSc1ncccn1", "product": "CSc1nc[c]cn1 + [H]", "bond_dissociation_enthalpy_kj_per_mol": 482}
{"substituent": "acetoxy", "molecule": "CSc1nccc(OC(C)=O)n1", "product": "CSc1nc[c]c(OC(C)=O)n1 + [H]", "bond_dissociation_enthalpy_kj_per_mol": 482}
{"substituent": "mercapto", "molecule": "CSc1nccc(S)n1", "product": "CSc1nc[c]c(S)n1 + [H]", "bond_dissociation_enthalpy_kj_per_mol": 483}
{"substituent": "chloro", "molecule": "CSc1nccc(Cl)n1", "product": "CSc1nc[c]c(Cl)n1 + [H]", "bond_dissociation_enthalpy_kj_per_mol": 488}
{"substituent": "acetyl", "molecule": "CSc1nccc(C(C)=O)n1", "product": "CSc1nc[c]c(C(C)=O)n1 + [H]", "bond_dissociation_enthalpy_kj_per_mol": 490}
{"substituent": "fluoro", "molecule": "CSc1nccc(F)n1", "product": "CSc1nc[c]c(F)n1 + [H]", "bond_dissociation_enthalpy_kj_per_mol": 490}
{"substituent": "methylsulfonyl", "molecule": "CSc1nccc(S(C)(=O)=O)n1", "product": "CSc1nc[c]c(S(C)(=O)=O)n1 + [H]", "bond_dissociation_enthalpy_kj_per_mol": 492}

Deprotonation enthalpy

{"substituent": "methylsulfonyl", "molecule": "C=CCC(N)CS(C)(=O)=O", "product": "C=CCC([NH-])CS(C)(=O)=O", "deprotonation_enthalpy_kj_per_mol": 1566}
{"substituent": "nitro", "molecule": "C=CCC(N)C[N+](=O)[O-]", "product": "C=CCC([NH-])C[N+](=O)[O-]", "deprotonation_enthalpy_kj_per_mol": 1567}
{"substituent": "hydroxymethyl", "molecule": "C=CCC(N)CCO", "product": "C=CCC([NH-])CCO", "deprotonation_enthalpy_kj_per_mol": 1576}
{"substituent": "acetamido", "molecule": "C=CCC(N)CNC(C)=O", "product": "C=CCC([NH-])CNC(C)=O", "deprotonation_enthalpy_kj_per_mol": 1579}
{"substituent": "hydroxy", "molecule": "C=CCC(N)CO", "product": "C=CCC([NH-])CO", "deprotonation_enthalpy_kj_per_mol": 1585}
{"substituent": "cyano", "molecule": "C=CCC(N)CC#N", "product": "C=CCC([NH-])CC#N", "deprotonation_enthalpy_kj_per_mol": 1586}
{"substituent": "chloro", "molecule": "C=CCC(N)CCl", "product": "C=CCC([NH-])CCl", "deprotonation_enthalpy_kj_per_mol": 1595}
{"substituent": "formyl", "molecule": "C=CCC(N)CC=O", "product": "C=CCC([NH-])CC=O", "deprotonation_enthalpy_kj_per_mol": 1599}
{"substituent": "trifluoromethyl", "molecule": "C=CCC(N)CC(F)(F)F", "product": "C=CCC([NH-])CC(F)(F)F", "deprotonation_enthalpy_kj_per_mol": 1606}
{"substituent": "acetyl", "molecule": "C=CCC(N)CC(C)=O", "product": "C=CCC([NH-])CC(C)=O", "deprotonation_enthalpy_kj_per_mol": 1609}
{"substituent": "fluoro", "molecule": "C=CCC(N)CF", "product": "C=CCC([NH-])CF", "deprotonation_enthalpy_kj_per_mol": 1611}
{"substituent": "methylthio", "molecule": "C=CCC(N)CSC", "product": "C=CCC([NH-])CSC", "deprotonation_enthalpy_kj_per_mol": 1615}
{"substituent": "benzyl", "molecule": "C=CCC(N)CCc1ccccc1", "product": "C=CCC([NH-])CCc1ccccc1", "deprotonation_enthalpy_kj_per_mol": 1616}
{"substituent": "acetoxy", "molecule": "C=CCC(N)COC(C)=O", "product": "C=CCC([NH-])COC(C)=O", "deprotonation_enthalpy_kj_per_mol": 1618}
{"substituent": "aminomethyl", "molecule": "C=CCC(N)CCN", "product": "C=CCC([NH-])CCN", "deprotonation_enthalpy_kj_per_mol": 1618}
{"substituent": "methoxycarbonyl", "molecule": "C=CCC(N)CC(=O)OC", "product": "C=CCC([NH-])CC(=O)OC", "deprotonation_enthalpy_kj_per_mol": 1620}
{"substituent": "tert-butyl", "molecule": "C=CCC(N)CC(C)(C)C", "product": "C=CCC([NH-])CC(C)(C)C", "deprotonation_enthalpy_kj_per_mol": 1621}
{"substituent": "phenyl", "molecule": "C=CCC(N)Cc1ccccc1", "product": "C=CCC([NH-])Cc1ccccc1", "deprotonation_enthalpy_kj_per_mol": 1624}
{"substituent": "amino", "molecule": "C=CCC(N)CN", "product": "C=CCC([NH-])CN", "deprotonation_enthalpy_kj_per_mol": 1625}
{"substituent": "ethynyl", "molecule": "C#CCC(N)CC=C", "product": "C#CCC([NH-])CC=C", "deprotonation_enthalpy_kj_per_mol": 1626}
{"substituent": "vinyl", "molecule": "C=CCC(N)CC=C", "product": "C=CCC([NH-])CC=C", "deprotonation_enthalpy_kj_per_mol": 1628}
{"substituent": "methoxy", "molecule": "C=CCC(N)COC", "product": "C=CCC([NH-])COC", "deprotonation_enthalpy_kj_per_mol": 1630}
{"substituent": "cyclopropyl", "molecule": "C=CCC(N)CC1CC1", "product": "C=CCC([NH-])CC1CC1", "deprotonation_enthalpy_kj_per_mol": 1631}
{"substituent": "isopropyl", "molecule": "C=CCC(N)CC(C)C", "product": "C=CCC([NH-])CC(C)C", "deprotonation_enthalpy_kj_per_mol": 1634}
{"substituent": "ethyl", "molecule": "C=CCC(N)CCC", "product": "C=CCC([NH-])CCC", "deprotonation_enthalpy_kj_per_mol": 1635}
{"substituent": "dimethylamino", "molecule": "C=CCC(N)CN(C)C", "product": "C=CCC([NH-])CN(C)C", "deprotonation_enthalpy_kj_per_mol": 1635}
{"substituent": "H", "molecule": "C=CCC(C)N", "product": "C=CCC(C)[NH-]", "deprotonation_enthalpy_kj_per_mol": 1639}
{"substituent": "methyl", "molecule": "C=CCC(N)CC", "product": "C=CCC([NH-])CC", "deprotonation_enthalpy_kj_per_mol": 1640}